## Bond dissociation enthalpy by substituent, computed (isolated molecules, 298.15 K, machine-learned potential, ±0.5 kcal/mol)

substituent: molecule; product; bond dissociation enthalpy (kcal/mol)
4-(trifluoromethyl)phenyl: O=NC(Cc1ccc(C(F)(F)F)cc1)C(=O)O; O=N[CH]C(=O)O + [CH2]c1ccc(C(F)(F)F)cc1; 45.9
phenyl: O=NC(Cc1ccccc1)C(=O)O; O=N[CH]C(=O)O + [CH2]c1ccccc1; 46.1
dihydroxyboryl: O=NC(CB(O)O)C(=O)O; O=N[CH]C(=O)O + [CH2]B(O)O; 55.4
chloromethyl: O=NC(CCCl)C(=O)O; O=N[CH]C(=O)O + [CH2]CCl; 57.2
H: CC(N=O)C(=O)O; [CH3] + O=N[CH]C(=O)O; 58.5
benzyl: O=NC(CCc1ccccc1)C(=O)O; O=N[CH]C(=O)O + [CH2]Cc1ccccc1; 58.9

vinyl: C=Cc1cc(C(C)=O)no1; C=Cc1[c]c(C(C)=O)no1 + [H]; 122.8
acetoxy: CC(=O)Oc1cc(C(C)=O)no1; CC(=O)Oc1[c]c(C(C)=O)no1 + [H]; 123.6
methoxycarbonyl: COC(=O)c1cc(C(C)=O)no1; COC(=O)c1[c]c(C(C)=O)no1 + [H]; 123.8
chloro: CC(=O)c1cc(Cl)on1; CC(=O)c1[c]c(Cl)on1 + [H]; 124.0
cyano: CC(=O)c1cc(C#N)on1; CC(=O)c1[c]c(C#N)on1 + [H]; 124.1
trifluoromethyl: CC(=O)c1cc(C(F)(F)F)on1; CC(=O)c1[c]c(C(F)(F)F)on1 + [H]; 124.1
acetamido: CC(=O)Nc1cc(C(C)=O)no1; CC(=O)Nc1[c]c(C(C)=O)no1 + [H]; 124.1
fluoro: CC(=O)c1cc(F)on1; CC(=O)c1[c]c(F)on1 + [H]; 124.6

dimethylamino: CC(C)c1cccc2ccc(N(C)C)cc12; CC(C)c1cccc2c[c]c(N(C)C)cc12 + [H]; 111.1
tert-butyl: CC(C)c1cccc2ccc(C(C)(C)C)cc12; CC(C)c1cccc2c[c]c(C(C)(C)C)cc12 + [H]; 111.4
vinyl: C=Cc1ccc2cccc(C(C)C)c2c1; C=Cc1[c]cc2cccc(C(C)C)c2c1 + [H]; 112.3
methylthio: CSc1ccc2cccc(C(C)C)c2c1; CSc1[c]cc2cccc(C(C)C)c2c1 + [H]; 113.2
ethynyl: C#Cc1ccc2cccc(C(C)C)c2c1; C#Cc1[c]cc2cccc(C(C)C)c2c1 + [H]; 114.1
carboxy: CC(C)c1cccc2ccc(C(=O)O)cc12; CC(C)c1cccc2c[c]c(C(=O)O)cc12 + [H]; 114.1
trifluoromethyl: CC(C)c1cccc2ccc(C(F)(F)F)cc12; CC(C)c1cccc2c[c]c(C(F)(F)F)cc12 + [H]; 114.3
fluoro: CC(C)c1cccc2ccc(F)cc12; CC(C)c1cccc2c[c]c(F)cc12 + [H]; 115.2